A relaxed molecule, calculated positions (Å). Atoms in the order of the SMILES, hydrogens last

**C=CO[C@H](/C=C\c1ccc(Cl)cc1)CN**

atom x y z
C1 -1.38 -2.40 -2.09
C2 -0.45 -1.94 -2.92
O3 0.41 -0.92 -2.73
C4 0.36 -0.27 -1.46
C5 -0.87 0.59 -1.35
C6 -1.36 1.15 -0.24
C7 -0.86 0.95 1.14
C8 -0.61 2.06 1.95
C9 -0.13 1.91 3.24
C10 0.08 0.64 3.74
Cl11 0.67 0.44 5.36
C12 -0.18 -0.49 2.97
C13 -0.65 -0.32 1.68
C14 1.63 0.58 -1.37
N15 2.87 -0.15 -1.47
H16 -1.98 -3.25 -2.41
H17 -1.60 -1.96 -1.13
H18 -0.28 -2.39 -3.89
H19 0.39 -1.04 -0.68
H20 -1.32 0.85 -2.30
H21 -2.17 1.85 -0.34
H22 -0.77 3.05 1.55
H23 0.07 2.77 3.86
H24 -0.03 -1.47 3.39
H25 -0.89 -1.20 1.09
H26 1.59 1.32 -2.17
H27 1.60 1.12 -0.42
H28 2.88 -0.71 -2.31
H29 2.97 -0.79 -0.69